# Proton affinities (computed, gas phase, 298.15 K, from a machine-learned potential, ±0.02 eV)

## COCNC(=O)C[N+](=O)[O-]

ion formed: atom, proton affinity (eV)
COCNC(=[OH+])C[N+](=O)[O-]: O, 8.744

## N#CCc1ccn[nH]1

N#CCc1cc[nH+][nH]1: N, 9.172
[NH+]#CCc1ccn[nH]1: N, 7.990

## O=CCC(O)c1ccc(Cl)cc1

OC(CC=[OH+])c1ccc(Cl)cc1: O, 8.662
O=CCC([OH2+])c1ccc(Cl)cc1: O, 8.661

## C#Cc1ncc2c(OC)cc(CC)nc2n1

C#Cc1ncc2c(OC)cc(CC)[nH+]c2n1: N, 10.138
C#Cc1ncc2c(OC)cc(CC)nc2[nH+]1: N, 9.990
C#Cc1nc2nc(CC)cc(OC)c2c[nH+]1: N, 9.772
C#Cc1ncc2c([OH+]C)cc(CC)nc2n1: O, 7.484